**Electron affinities of radicals (computed, isolated molecules, 298.15 K, from a machine-learned potential, ±2 kJ/mol)**

radical	anion	electron affinity (kJ/mol)
CC(C)(C[NH])CBr	CC(C)(C[NH-])CBr	109
CC(C)C1C[C](N)C(=O)O1	CC(C)C1C[C-](N)C(=O)O1	111
O=C(O)[CH]Nc1cccc(C2CC2)c1	O=C(O)[CH-]Nc1cccc(C2CC2)c1	138
CC(C)C1CC([NH])C(=O)O1	CC(C)C1CC([NH-])C(=O)O1	145
O=C([CH]F)NCO	O=C([CH-]F)NCO	173
CC1CCCc2ncncc2[N]1	CC1CCCc2ncncc2[N-]1	192
O=C(O)C[N]c1cccc(C2CC2)c1	O=C(O)C[N-]c1cccc(C2CC2)c1	253
[O]CNC(=O)CF	O=C(CF)NC[O-]	253
[CH2]S(=O)(=O)C=CC=N	[CH2-]S(=O)(=O)C=CC=N	260
O=C(CF)[N]CO	O=C(CF)[N-]CO	319